**Computed conformers (gas phase, atoms numbered as in the SMILES, hydrogens last, ±0.1 kcal/mol)**

**C#CC/C(=C/c1ccco1)C1CC1**

| conformer | shape | energy above the lowest (kcal/mol) |
| --- | --- | --- |
| 1 | C2-C3-C4-C5 -3°; C4-C5-C6-C7 -22°; C3-C4-C11-C12 3° | 0.00 |
| 2 | C2-C3-C4-C5 123°; C4-C5-C6-C7 14°; C3-C4-C11-C12 -120° | 0.58 |
| 3 | C2-C3-C4-C5 0°; C4-C5-C6-C7 169°; C3-C4-C11-C12 56° | 0.88 |
| 4 | C2-C3-C4-C5 118°; C4-C5-C6-C7 -163°; C3-C4-C11-C12 -131° | 1.49 |
| 5 | C2-C3-C4-C5 -121°; C4-C5-C6-C7 170°; C3-C4-C11-C12 52° | 1.51 |

**C#CC/C(=C\c1ccco1)C1CC1**

| conformer | shape | energy above the lowest (kcal/mol) |
| --- | --- | --- |
| 1 | C2-C3-C4-C5 92°; C4-C5-C6-C7 -25°; C3-C4-C11-C12 156° | 0.00 |
| 2 | C2-C3-C4-C5 -113°; C4-C5-C6-C7 -178°; C3-C4-C11-C12 154° | 0.57 |
| 3 | C2-C3-C4-C5 121°; C4-C5-C6-C7 180°; C3-C4-C11-C12 -152° | 0.59 |
| 4 | C2-C3-C4-C5 -93°; C4-C5-C6-C7 -176°; C3-C4-C11-C12 -154° | 0.80 |

**COCC/N=C(/CC1CCC1)OC**

| conformer | shape | energy above the lowest (kcal/mol) |
| --- | --- | --- |
| 1 | C1-O2-C3-C4 175°; O2-C3-C4-N5 -71°; C3-C4-N5-C6 164°; N5-C6-C7-C8 4°; C6-C7-C8-C9 70° | 0.00 |
| 2 | C1-O2-C3-C4 179°; O2-C3-C4-N5 -175°; C3-C4-N5-C6 -89°; N5-C6-C7-C8 -4°; C6-C7-C8-C9 -70° | 0.25 |
| 3 | C1-O2-C3-C4 -174°; O2-C3-C4-N5 69°; C3-C4-N5-C6 -114°; N5-C6-C7-C8 -98°; C6-C7-C8-C9 64° | 0.28 |
| 4 | C1-O2-C3-C4 -179°; O2-C3-C4-N5 -175°; C3-C4-N5-C6 -87°; N5-C6-C7-C8 -99°; C6-C7-C8-C9 65° | 0.51 |
| 5 | C1-O2-C3-C4 -175°; O2-C3-C4-N5 72°; C3-C4-N5-C6 -161°; N5-C6-C7-C8 -94°; C6-C7-C8-C9 170° | 0.70 |

**COCC/N=C(\CC1CCC1)OC**

| conformer | shape | energy above the lowest (kcal/mol) |
| --- | --- | --- |
| 1 | C1-O2-C3-C4 180°; O2-C3-C4-N5 -178°; C3-C4-N5-C6 -148°; N5-C6-C7-C8 -79°; C6-C7-C8-C9 -65° | 0.00 |
| 2 | C1-O2-C3-C4 179°; O2-C3-C4-N5 -177°; C3-C4-N5-C6 -99°; N5-C6-C7-C8 -89°; C6-C7-C8-C9 -173° | 0.15 |
| 3 | C1-O2-C3-C4 179°; O2-C3-C4-N5 -176°; C3-C4-N5-C6 -94°; N5-C6-C7-C8 -108°; C6-C7-C8-C9 68° | 0.26 |
| 4 | C1-O2-C3-C4 180°; O2-C3-C4-N5 -176°; C3-C4-N5-C6 -104°; N5-C6-C7-C8 -91°; C6-C7-C8-C9 -58° | 0.41 |
| 5 | C1-O2-C3-C4 -106°; O2-C3-C4-N5 68°; C3-C4-N5-C6 -103°; N5-C6-C7-C8 -85°; C6-C7-C8-C9 -65° | 0.43 |

**C/C(=C/[Si](C)(C)C)P(C)C**

| conformer | shape | energy above the lowest (kcal/mol) |
| --- | --- | --- |
| 1 | C2-C3-Si4-C5 -65°; C1-C2-P8-C9 69° | 0.00 |
| 2 | C2-C3-Si4-C5 -52°; C1-C2-P8-C9 -97° | 6.41 |